Reaction energies (computed, isolated molecules, 298.15 K, ±0.8 kcal/mol)

| reaction | type | reaction enthalpy (kcal/mol) | Gibbs energy of reaction (kcal/mol) | log10 K |
| --- | --- | --- | --- | --- |
| COC(=O)CNc1cccc(C=O)c1 + water (O) ⇌ methanol (CO) + O=Cc1cccc(NCC(=O)O)c1 | hydrolysis of the C(=O)-O bond | 4.6 | 3.3 | -2.4 |
| COC(=O)CNc1cccc(C=O)c1 + hydrogen cyanide (C#N) ⇌ COC(=O)CNc1cccc(C(O)C#N)c1 | addition of hydrogen cyanide to the carbonyl group | -8.8 | 2.0 | -1.4 |